**Computed electron affinities of radicals (gas phase, 298.15 K, machine-learned potential, ±0.5 kcal/mol)**

radical: anion, electron affinity (kcal/mol)
COC1CO[C](C#N)C1: COC1CO[C-](C#N)C1, 26.0
COC1CO[C](C=O)C1: COC1CO[C-](C=O)C1, 28.0